# Geometry, calculated (gas phase, Å, at the energy minimum)

## CC(C)C[Si@@](C)(C/N=C/c1nncs1)n1ccnc1, C12H19N5SSi

38
C12H19N5SSi
C 1.325 0.172 -0.307
C -1.252 -2.208 -2.013
H 3.647 0.991 -1.579
H -3.222 4.376 3.593
H 2.295 0.099 0.201
N -1.075 -1.566 -0.796
N -1.293 3.854 4.194
H 0.050 2.023 -1.943
N -0.436 2.802 4.032
H -0.489 -2.831 -2.444
H 0.939 -1.520 2.520
H -0.569 0.423 -2.355
H 0.789 0.557 3.396
H 0.808 1.017 0.160
H 1.782 -0.455 -2.325
C 0.013 -1.442 1.934
H 0.927 -3.826 -0.156
H 1.782 -2.881 -1.378
C 0.296 1.079 -2.433
C 1.546 0.478 -1.799
H 2.891 1.656 -3.030
H -2.395 -0.293 0.306
H 0.466 1.287 -3.489
C -2.422 3.655 3.577
C 2.729 1.424 -1.978
H 2.542 2.361 -1.451
H -0.588 -2.335 2.123
N -0.769 -0.276 2.278
S -2.547 2.162 2.742
C -0.222 0.626 2.988
C -0.950 1.849 3.303
C 1.470 -2.898 -0.333
H -3.001 -2.209 -3.344
C -2.249 -0.884 -0.583
N -3.126 -1.054 -1.540
C -2.505 -1.886 -2.445
H 2.375 -2.912 0.278
Si 0.438 -1.415 0.095

Rotational constants (GHz): 0.438, 0.186, 0.171

## CC(C)C[Si@@](C)(C/N=C\c1nncs1)n1ccnc1, C12H19N5SSi

38
C12H19N5SSi
N 3.277 2.737 -0.550
C -1.532 -2.623 0.248
H 3.321 4.743 -1.133
H -1.896 -4.165 1.734
H -1.647 -1.278 -1.463
H -2.856 -4.343 0.262
H -0.709 -3.184 -0.207
N 0.600 -0.404 -2.055
C 1.252 -0.963 -0.893
C -0.484 3.373 0.600
C 1.727 -0.362 2.055
C -2.438 -3.619 0.963
H 1.308 -0.064 3.017
C 0.832 0.791 -2.437
N -0.244 1.179 0.570
C 1.740 1.792 -1.856
H -3.103 -1.314 -0.445
C 0.286 2.355 1.080
H 2.516 0.337 1.776
C -2.296 -1.919 -0.866
Si 0.422 -0.454 0.741
H 2.299 -0.672 -0.810
H 1.152 2.358 1.715
H -1.760 -1.030 1.684
H 2.182 -1.346 2.183
H -2.747 -2.646 -1.542
H 0.271 1.144 -3.299
H 1.188 -2.050 -0.968
H -3.269 -3.097 1.442
C 2.902 3.760 -1.266
H -0.530 -2.192 2.103
S 1.691 3.423 -2.420
C -0.946 -1.628 1.259
N -1.490 2.878 -0.205
C -1.312 1.580 -0.194
N 2.604 1.604 -0.889
H -0.385 4.427 0.791
H -1.926 0.871 -0.724

Rotational constants (GHz): 0.603, 0.219, 0.216

## CC(C)C[Si@@](C)(CO)c1cccc(C[C@@H]2CSC[C@@H]2C(=O)O)c1, C18H28O3SSi

51
C18H28O3SSi
S -0.150 -4.158 3.874
C 1.534 -0.025 -3.561
H -1.886 0.503 -3.318
C 1.588 2.131 0.190
H -0.215 4.103 -1.621
H 2.888 0.330 2.750
H 1.676 3.112 -0.261
H -2.598 0.757 -0.427
C -1.387 -3.156 2.986
H -0.919 -0.641 -2.423
C 0.455 -1.577 3.453
C -0.881 0.341 -2.910
H 0.535 -2.447 5.435
C -1.079 -1.701 3.320
H 2.239 -0.078 -4.391
H -2.387 -3.436 3.309
C -2.194 1.762 -0.565
H 0.158 1.290 -4.529
C 1.371 -0.383 1.404
C 0.810 -2.708 4.414
O -2.166 -1.070 1.262
H -0.948 3.561 -3.126
H -0.098 -0.794 -0.082
H -1.497 -1.454 4.298
H -1.295 -0.475 -5.501
H -1.311 -3.331 1.917
C 0.132 0.301 -4.061
C -1.694 -0.743 2.327
H 1.902 0.718 -2.853
Si -0.610 1.650 -1.602
H 0.705 -0.618 3.910
C 0.607 -0.059 0.289
O -1.647 0.514 2.762
H -2.959 2.362 -1.063
C -0.208 3.306 -2.366
C -0.301 -0.707 -5.119
H -0.332 -1.712 -4.693
C 2.393 1.810 1.283
H 1.869 -2.956 4.387
H 0.392 -0.720 -5.961
C 0.680 1.201 -0.325
C 2.275 0.568 1.889
H 0.711 -2.419 1.464
H 2.202 -2.111 2.325
H 1.540 -0.992 -3.053
H -1.943 1.115 2.037
H 3.100 2.532 1.665
O -1.983 2.324 0.755
C 1.211 -1.702 2.115
H -1.059 2.580 0.835
H 0.773 3.300 -2.843

Rotational constants (GHz): 0.352, 0.130, 0.126